Conformers, computed (gas phase, atoms numbered as in the SMILES, hydrogens last, from a machine-learned potential, ±0.004 eV)

CN(C)[P@H]CCc1ccccc1

conformer	shape	relative energy (eV)
1	C1-N2-P4-C5 44°; N2-P4-C5-C6 92°; P4-C5-C6-C7 -65°; C5-C6-C7-C8 117°	0.000
2	C1-N2-P4-C5 -105°; N2-P4-C5-C6 71°; P4-C5-C6-C7 65°; C5-C6-C7-C8 -109°	0.074
3	C1-N2-P4-C5 -96°; N2-P4-C5-C6 -168°; P4-C5-C6-C7 -176°; C5-C6-C7-C8 -93°	0.074
4	C1-N2-P4-C5 70°; N2-P4-C5-C6 -153°; P4-C5-C6-C7 77°; C5-C6-C7-C8 -112°	0.085

COC(=N)Cc1ccc(Cl)cc1

conformer	shape	relative energy (eV)
1	C1-O2-C3-N4 0°; O2-C3-C5-C6 -179°; C3-C5-C6-C7 -93°	0.000
2	C1-O2-C3-N4 -2°; O2-C3-C5-C6 -76°; C3-C5-C6-C7 -103°	0.056
3	C1-O2-C3-N4 -2°; O2-C3-C5-C6 -69°; C3-C5-C6-C7 93°	0.057
4	C1-O2-C3-N4 2°; O2-C3-C5-C6 67°; C3-C5-C6-C7 -108°	0.060

CN1CC[C@H]([P@](CNO)CC(=O)Oc2csnn2)O[C@H]1S(C)(=O)=O

conformer	shape	relative energy (eV)
1	C4-C5-P6-C7 172°; C5-P6-C7-N8 -35°; P6-C7-N8-O9 -164°; C7-N8-O9-H36 121°; C5-P6-C10-C11 51°; hydrogen bond N8-H···O23 2.08 Å; hydrogen bond O9-H···N18 1.98 Å	0.000
2	C4-C5-P6-C7 -80°; C5-P6-C7-N8 -79°; P6-C7-N8-O9 -168°; C7-N8-O9-H36 104°; C5-P6-C10-C11 143°; C1 on N2 equatorial; P6 on C5 equatorial; S21 on C20 axial; hydrogen bond N8-H···O19 2.28 Å; hydrogen bond O9-H···N18 2.08 Å	0.035
3	C4-C5-P6-C7 177°; C5-P6-C7-N8 98°; P6-C7-N8-O9 -164°; C7-N8-O9-H36 -123°; C5-P6-C10-C11 45°	0.105
4	C4-C5-P6-C7 57°; C5-P6-C7-N8 -72°; P6-C7-N8-O9 -86°; C7-N8-O9-H36 138°; C5-P6-C10-C11 175°; C1 on N2 equatorial; P6 on C5 equatorial; S21 on C20 axial	0.254
5	C4-C5-P6-C7 157°; C5-P6-C7-N8 62°; P6-C7-N8-O9 65°; C7-N8-O9-H36 -127°; C5-P6-C10-C11 52°; C1 on N2 axial; P6 on C5 axial; S21 on C20 equatorial; hydrogen bond O9-H···O23 1.92 Å	0.267

CN1CC[C@H]([P@@](CNO)CC(=O)Oc2csnn2)O[C@@H]1S(C)(=O)=O

conformer	shape	relative energy (eV)
1	C4-C5-P6-C7 -165°; C5-P6-C7-N8 -78°; P6-C7-N8-O9 -79°; C7-N8-O9-H36 120°; C5-P6-C10-C11 -40°; C1 on N2 equatorial; P6 on C5 equatorial; S21 on C20 equatorial	0.000
2	C4-C5-P6-C7 90°; C5-P6-C7-N8 -179°; P6-C7-N8-O9 174°; C7-N8-O9-H36 121°; C5-P6-C10-C11 -33°; C1 on N2 equatorial; P6 on C5 equatorial; S21 on C20 equatorial	0.003
3	C4-C5-P6-C7 72°; C5-P6-C7-N8 40°; P6-C7-N8-O9 81°; C7-N8-O9-H36 -107°; C5-P6-C10-C11 -3°; C1 on N2 equatorial; P6 on C5 equatorial; S21 on C20 equatorial; hydrogen bond O9-H···O12 1.92 Å	0.035
4	C4-C5-P6-C7 75°; C5-P6-C7-N8 153°; P6-C7-N8-O9 71°; C7-N8-O9-H36 -110°; C5-P6-C10-C11 -170°; C1 on N2 equatorial; P6 on C5 equatorial; S21 on C20 equatorial; hydrogen bond O9-H···O12 2.06 Å	0.100
5	C4-C5-P6-C7 101°; C5-P6-C7-N8 -104°; P6-C7-N8-O9 67°; C7-N8-O9-H36 -130°; C5-P6-C10-C11 -66°; C1 on N2 equatorial; P6 on C5 equatorial; S21 on C20 equatorial	0.106

CS(=O)(=O)[C@H]1CO[C@H](F)C1

conformer	shape	relative energy (eV)
1	C1-S2-C5-C6 176°	0.000
2	C1-S2-C5-C6 -56°	0.004
3	C1-S2-C5-C6 66°	0.006

CS(=O)(=O)[C@H]1CO[C@@H](F)C1

conformer	shape	relative energy (eV)
1	C1-S2-C5-C6 -63°	0.000
2	C1-S2-C5-C6 178°	0.059
3	C1-S2-C5-C6 63°	0.059
4	C1-S2-C5-C6 174°	0.059